## Computed geometry of C=C(CO/C=C\N(C)C)[C@H]1CO1, C9H15NO2 (gas phase, Å, at the energy minimum)

27
C=C(CO/C=C\N(C)C)[C@H]1CO1 C9H15NO2
H 1.234 2.798 -0.282
C 0.252 -1.444 1.678
H -1.658 -0.752 0.849
H 0.304 -3.901 -0.750
H -0.863 3.616 -1.583
C 0.023 -3.364 0.146
H 0.146 2.945 1.112
O 1.538 -0.281 -0.635
H 1.915 -2.233 -1.237
C 0.498 2.268 0.336
H -1.772 3.541 -0.063
C 0.490 -0.107 -1.507
H -1.087 0.194 2.323
O -0.853 -1.921 2.438
C -0.436 0.857 -1.420
H -2.310 2.597 -1.452
H -0.764 -3.767 0.766
C -1.434 2.957 -0.918
N -0.647 1.832 -0.446
C 0.640 -2.232 0.482
C 1.766 -1.652 -0.322
H 0.442 -0.810 -2.331
H 1.074 -1.063 2.276
H 2.694 -1.659 0.249
H 0.987 1.418 0.796
H -1.170 0.858 -2.215
C -1.008 -0.696 1.712

Rotational constants (GHz): 1.416, 0.631, 0.523